Calculated bond lengths and angles (gas phase, atoms numbered as in the SMILES, hydrogens last):

C=CC[C@@H]1C[C@H]1/C=C\C1CC1:

bond     length (Å)
C1=C2    1.333
C2-C3    1.502
C3-C4    1.503
C4-C5    1.497
C5-C6    1.510
C6-C7    1.473
C7=C8    1.339
C8-C9    1.472
C9-C10   1.509
C10-C11  1.498
C6-C4    1.511
C11-C9   1.511
C1-H12   1.081
C1-H13   1.082
C2-H14   1.085
C3-H15   1.094
C3-H16   1.095
C4-H17   1.083
C5-H18   1.080
C5-H19   1.080
C6-H20   1.081
C7-H21   1.085
C8-H22   1.086
C9-H23   1.080
C10-H24  1.080
C10-H25  1.079
C11-H26  1.080
C11-H27  1.079

angle       value (degrees)
C1-C2-C3    125.5
C2-C3-C4    114.4
C3-C4-C5    120.3
C3-C4-C6    118.7
C5-C4-C6    60.2
C4-C5-C6    60.3
C5-C6-C7    119.6
C5-C6-C4    59.4
C7-C6-C4    118.8
C6-C7-C8    126.2
C7-C8-C9    126.4
C8-C9-C10   118.8
C8-C9-C11   118.6
C10-C9-C11  59.5

C=CC[C@@H]1C[C@@H]1/C=C/CC:

bond     length (Å)
C1=C2    1.332
C2-C3    1.498
C3-C4    1.510
C4-C5    1.497
C5-C6    1.512
C6-C7    1.474
C7=C8    1.335
C8-C9    1.496
C9-C10   1.527
C6-C4    1.515
C1-H11   1.080
C1-H12   1.083
C2-H13   1.085
C3-H14   1.093
C3-H15   1.092
C4-H16   1.083
C5-H17   1.081
C5-H18   1.079
C6-H19   1.082
C7-H20   1.086
C8-H21   1.087
C9-H22   1.093
C9-H23   1.091
C10-H24  1.089
C10-H25  1.090
C10-H26  1.089

angle      value (degrees)
C1-C2-C3   124.4
C2-C3-C4   111.7
C3-C4-C5   120.9
C3-C4-C6   121.0
C5-C4-C6   60.3
C4-C5-C6   60.5
C5-C6-C7   120.1
C5-C6-C4   59.3
C7-C6-C4   121.4
C6-C7-C8   124.1
C7-C8-C9   124.7
C8-C9-C10  112.1

C=CC[C@@H]1C[C@@H]1/C=C\CC:

bond     length (Å)
C1=C2    1.332
C2-C3    1.498
C3-C4    1.510
C4-C5    1.496
C5-C6    1.512
C6-C7    1.476
C7=C8    1.338
C8-C9    1.497
C9-C10   1.528
C6-C4    1.518
C1-H11   1.082
C1-H12   1.080
C2-H13   1.085
C3-H14   1.092
C3-H15   1.092
C4-H16   1.083
C5-H17   1.079
C5-H18   1.082
C6-H19   1.080
C7-H20   1.085
C8-H21   1.085
C9-H22   1.089
C9-H23   1.093
C10-H24  1.090
C10-H25  1.089
C10-H26  1.090

angle      value (degrees)
C1-C2-C3   124.3
C2-C3-C4   111.5
C3-C4-C5   121.3
C3-C4-C6   121.1
C5-C4-C6   60.2
C4-C5-C6   60.6
C5-C6-C7   119.1
C5-C6-C4   59.2
C7-C6-C4   120.8
C6-C7-C8   126.4
C7-C8-C9   127.1
C8-C9-C10  111.4

C=CC[C@@H]1C[C@@H]1/C=C/CO:

bond     length (Å)
C1=C2    1.332
C2-C3    1.501
C3-C4    1.504
C4-C5    1.496
C5-C6    1.513
C6-C7    1.470
C7=C8    1.336
C8-C9    1.492
C9-O10   1.425
C6-C4    1.516
C1-H11   1.081
C1-H12   1.080
C2-H13   1.085
C3-H14   1.094
C3-H15   1.094
C4-H16   1.082
C5-H17   1.079
C5-H18   1.081
C6-H19   1.082
C7-H20   1.086
C8-H21   1.085
C9-H22   1.094
C9-H23   1.089
O10-H24  0.959

angle      value (degrees)
C1-C2-C3   125.5
C2-C3-C4   114.9
C3-C4-C5   120.3
C3-C4-C6   121.8
C5-C4-C6   60.3
C4-C5-C6   60.5
C5-C6-C7   120.0
C5-C6-C4   59.2
C7-C6-C4   121.2
C6-C7-C8   124.3
C7-C8-C9   123.2
C8-C9-O10  112.2

C=CC[C@@H]1C[C@H]1/C=C\CO:

bond     length (Å)
C1=C2    1.333
C2-C3    1.501
C3-C4    1.502
C4-C5    1.495
C5-C6    1.512
C6-C7    1.471
C7=C8    1.339
C8-C9    1.495
C9-O10   1.426
C6-C4    1.511
C1-H11   1.080
C1-H12   1.082
C2-H13   1.085
C3-H14   1.095
C3-H15   1.094
C4-H16   1.083
C5-H17   1.080
C5-H18   1.080
C6-H19   1.081
C7-H20   1.086
C8-H21   1.083
C9-H22   1.089
C9-H23   1.091
O10-H24  0.960

angle      value (degrees)
C1-C2-C3   125.5
C2-C3-C4   114.3
C3-C4-C5   120.4
C3-C4-C6   118.7
C5-C4-C6   60.4
C4-C5-C6   60.3
C5-C6-C7   119.3
C5-C6-C4   59.3
C7-C6-C4   118.3
C6-C7-C8   127.3
C7-C8-C9   126.2
C8-C9-O10  111.5

C=CC[C@@H]1C[C@@H]1/C=C\OC:

bond     length (Å)
C1=C2    1.333
C2-C3    1.502
C3-C4    1.503
C4-C5    1.499
C5-C6    1.505
C6-C7    1.477
C7=C8    1.333
C8-O9    1.362
O9-C10   1.416
C6-C4    1.517
C1-H11   1.081
C1-H12   1.081
C2-H13   1.085
C3-H14   1.094
C3-H15   1.094
C4-H16   1.083
C5-H17   1.079
C5-H18   1.082
C6-H19   1.081
C7-H20   1.081
C8-H21   1.085
C10-H22  1.085
C10-H23  1.092
C10-H24  1.091

angle      value (degrees)
C1-C2-C3   125.6
C2-C3-C4   114.7
C3-C4-C5   120.4
C3-C4-C6   120.6
C5-C4-C6   59.9
C4-C5-C6   60.7
C5-C6-C7   119.9
C5-C6-C4   59.5
C7-C6-C4   120.4
C6-C7-C8   123.4
C7-C8-O9   121.7
C8-O9-C10  113.5